Geometry (computed, isolated molecules, Å, at the energy minimum)

**[SiH3][C@H]1C[C@@H]1[SiH3], C3H10Si2**

15
[SiH3][C@H]1C[C@@H]1[SiH3]
Si 0.1939 -1.7525 1.4846
C 0.4318 -0.1378 0.6173
C 1.1081 -0.1188 -0.7285
C -0.3756 0.1318 -0.6527
Si -1.0172 1.8404 -0.9436
H -0.0693 -2.7747 0.4489
H 1.3971 -2.1398 2.2489
H -0.9533 -1.6992 2.4130
H 0.6205 0.7343 1.2340
H 1.7551 0.7188 -0.9491
H 1.4326 -1.0606 -1.1485
H -0.9935 -0.6946 -0.9868
H -1.1954 2.1174 -2.3836
H -0.0232 2.7844 -0.3892
H -2.3116 2.0509 -0.2645

Rotational constants (GHz): 7.605, 1.424, 1.307

**CC(C)[C@H]1CCC[C@H]1NC(=O)[C@@H]1CCNC[C@H](C#N)CS1, C16H27N3OS**

48
CC(C)[C@H]1CCC[C@H]1NC(=O)[C@@H]1CCNC[C@H](C#N)CS1
C 2.7513 -0.4223 2.5182
C 1.4340 -0.0646 1.8379
C 0.3459 -1.0532 2.2420
C 1.0369 1.3737 2.1483
C 2.0422 2.4341 1.6484
C 1.2100 3.6916 1.3009
C -0.2222 3.3582 1.7403
C -0.3099 1.8423 1.5739
N -0.4597 1.4832 0.1717
C -1.5562 0.8630 -0.3132
O -2.4834 0.4804 0.3833
C -1.6082 0.7051 -1.8420
C -2.8178 -0.1115 -2.2789
C -2.7729 -1.6009 -1.9690
N -2.0087 -2.3741 -2.9489
C -0.9422 -3.2096 -2.4566
C 0.4473 -2.5416 -2.3981
C 1.3914 -3.4888 -1.7956
N 2.1123 -4.2337 -1.2818
C 0.5102 -1.2207 -1.6166
S -0.0072 0.2379 -2.5674
H 3.0442 -1.4440 2.2774
H 3.5599 0.2406 2.2120
H 2.6490 -0.3505 3.6031
H 1.5840 -0.1366 0.7561
H 0.1696 -1.0023 3.3188
H 0.6485 -2.0742 2.0060
H -0.6026 -0.8521 1.7433
H 0.9429 1.4686 3.2361
H 2.5680 2.0608 0.7663
H 2.8033 2.6436 2.3975
H 1.5886 4.5899 1.7837
H 1.2377 3.8794 0.2266
H -0.9877 3.8851 1.1734
H -0.3582 3.5970 2.7963
H -1.1640 1.4091 2.0868
H 0.2646 1.7158 -0.4891
H -1.7280 1.7176 -2.2398
H -3.6848 0.3188 -1.7790
H -2.9614 0.0252 -3.3535
H -3.8005 -1.9699 -1.9467
H -2.3737 -1.7534 -0.9650
H -1.7066 -1.7983 -3.7196
H -1.2083 -3.5573 -1.4576
H -0.8447 -4.1015 -3.0792
H 0.7870 -2.3516 -3.4194
H 1.5449 -1.0290 -1.3384
H -0.0651 -1.2795 -0.6926

Rotational constants (GHz): 0.392, 0.214, 0.167

**C1CCC[C@H]2S[C@H]3OCO[C@H]3[C@H]2CC1, C11H18O2S**

32
C1CCC[C@H]2S[C@H]3OCO[C@H]3[C@H]2CC1
C 0.2162 1.7033 -2.1096
C 0.3603 2.5674 -0.8480
C 1.3447 2.0424 0.1974
C 1.0171 0.7270 0.9074
C 1.0621 -0.5146 0.0015
S 1.8308 -1.9735 0.7964
C 0.2716 -2.8515 1.1362
O -0.0662 -2.9453 2.5008
C -0.6336 -1.7016 2.8075
O -1.3816 -1.3108 1.6731
C -0.8482 -1.9926 0.5355
C -0.2943 -1.0384 -0.5124
C -1.3325 0.0152 -0.8861
C -1.0374 0.8277 -2.1413
H 0.1807 2.3507 -2.9871
H 1.1110 1.0915 -2.2371
H -0.6209 2.7188 -0.3891
H 0.7079 3.5598 -1.1396
H 1.4597 2.8086 0.9675
H 2.3264 1.9399 -0.2766
H 1.7596 0.5930 1.6948
H 0.0480 0.7921 1.4043
H 1.7172 -0.3031 -0.8420
H 0.3345 -3.8631 0.7500
H 0.1521 -0.9660 3.0098
H -1.2970 -1.8176 3.6597
H -1.6429 -2.6111 0.1135
H -0.0867 -1.6548 -1.3943
H -2.2834 -0.5021 -1.0379
H -1.4950 0.6757 -0.0349
H -0.9819 0.1550 -3.0014
H -1.8981 1.4778 -2.3178

Rotational constants (GHz): 1.137, 0.457, 0.418

**C1CCC[C@H]2S[C@@H]3OCO[C@H]3[C@H]2CC1, C11H18O2S**

32
C1CCC[C@H]2S[C@@H]3OCO[C@H]3[C@H]2CC1
C 1.0731 2.5456 0.3056
C 1.2718 2.1877 -1.1747
C 2.2309 1.0241 -1.4282
C 2.0068 -0.2387 -0.6017
C 0.6683 -0.9243 -0.8191
S 0.7605 -2.6424 -0.0650
C -0.8196 -2.4077 0.7599
O -1.7874 -3.4339 0.8231
C -3.0293 -2.7132 0.8612
O -2.7844 -1.3532 0.4967
C -1.5138 -1.4171 -0.1225
C -0.6023 -0.2201 -0.2495
C -0.4190 0.5360 1.0706
C -0.2286 2.0456 0.9315
H 1.9251 2.1878 0.8909
H 1.0782 3.6318 0.4086
H 1.6704 3.0551 -1.7029
H 0.3026 1.9876 -1.6346
H 3.2467 1.3696 -1.2205
H 2.2071 0.7659 -2.4901
H 2.7914 -0.9534 -0.8599
H 2.1370 -0.0317 0.4610
H 0.5184 -1.0776 -1.8893
H -0.6536 -2.0059 1.7619
H -3.7032 -3.1931 0.1516
H -3.4459 -2.7144 1.8677
H -1.6201 -1.8795 -1.1115
H -0.9861 0.4604 -1.0101
H 0.4060 0.1063 1.6438
H -1.3206 0.3737 1.6655
H -0.3136 2.4834 1.9283
H -1.0666 2.4453 0.3520

Rotational constants (GHz): 1.147, 0.442, 0.353

**C[C@](c1cc(S)c(Cl)[nH]1)(n1ncnn1)S(C)(=O)=O, C8H10ClN5O2S2**

28
C[C@](c1cc(S)c(Cl)[nH]1)(n1ncnn1)S(C)(=O)=O
C 0.0235 -1.9344 -1.3445
C 0.1036 -0.5137 -0.7894
C -0.1280 -0.4510 0.6863
C -1.1305 0.1281 1.4215
C -0.8826 -0.1671 2.7943
S -1.8077 0.3757 4.1797
C 0.2791 -0.9062 2.8273
Cl 1.1291 -1.5532 4.1469
N 0.7251 -1.0923 1.5555
N -0.8472 0.3379 -1.4831
N -0.9262 1.6513 -1.2983
C -1.8964 1.9723 -2.1372
N -2.3883 0.9045 -2.8004
N -1.7089 -0.1271 -2.3781
S 1.8158 0.0618 -1.1844
C 2.0317 1.6020 -0.3556
O 2.6676 -0.9025 -0.5376
O 1.8956 0.2616 -2.5973
H 0.7376 -2.5568 -0.8142
H -0.9814 -2.3142 -1.1864
H 0.2487 -1.9451 -2.4076
H -1.9573 0.7017 1.0415
H -2.6431 -0.6687 4.2479
H 1.6106 -1.4978 1.2939
H -2.2518 2.9768 -2.2720
H 1.3769 2.3431 -0.7980
H 1.8236 1.4685 0.7025
H 3.0808 1.8449 -0.5130

Rotational constants (GHz): 0.501, 0.235, 0.185